Computed isomers of C7H11NO3S (isolated molecules, 298.15 K, machine-learned potential, ±2 kJ/mol)

isomer: relative enthalpy (kJ/mol)
- C=C[C@H](S/C=C\COC)[N+](=O)[O-]: 572.2
- C[S@](=O)/C=N\OC(=O)CC1CC1: 452.9
- C=C(CO/C=C/C(N)=O)[S@](C)=O: 285.5
- CN(C)c1ccc(S(C)(=O)=O)o1: 266.0
- CS/C=N/OC(=O)CCC(C)=O: 256.9
- O=C(O/C=N\O)[C@H]1CCCSC1: 249.1
- C=C(C)[C@](O)(C#N)CS(C)(=O)=O: 235.2
- CC(=O)NC1=C[C@H](S(C)(=O)=O)C1: 224.5
- CS(=O)(=O)[C@H]1C[C@@H]1/C=C\C(N)=O: 214.0
- CS(=O)(=O)[C@H](N)Cc1ccco1: 204.7
- CS[C@H]1C[C@H](NC(C)=O)C(=O)O1: 51.6
- CS[C@H]1CCN(C(=O)O)C(=O)C1: 0.0